Distorted molecules, calculated positions (pm) and forces (nN, ±0.014). Atoms in the order of the SMILES, hydrogens last

C=CCC[C@H](N=O)Oc1ccccc1

Energy above the relaxed shape: 304 zJ

atom	x (pm)	y (pm)	z (pm)	Fx (nN)	Fy (nN)	Fz (nN)
C1	288.7	-67.1	-19.2	-3.845	-2.687	-7.662
C2	263.6	-63.9	105.6	4.133	1.385	7.590
C3	169.2	-142.0	183.9	-4.978	3.831	-0.514
C4	61.8	-42.5	249.4	1.889	-5.539	-1.355
C5	0.2	38.8	150.3	-6.590	0.417	-1.994
N6	-88.8	140.7	226.6	0.194	-0.452	-0.494
O7	-204.9	132.1	197.5	0.178	0.325	0.369
O8	-90.1	-46.6	67.7	3.903	4.664	-0.489
C9	-110.2	13.7	-57.8	-2.347	-6.951	-0.932
C10	-164.0	-86.8	-151.0	2.327	5.173	4.893
C11	-208.7	-48.8	-267.4	-0.705	0.924	-9.872
C12	-191.1	84.5	-319.7	-0.174	-0.205	4.382
C13	-145.0	178.3	-229.9	1.292	0.948	0.482
C14	-96.6	140.4	-100.0	-1.127	2.168	-0.346
H15	216.5	-121.9	-88.3	1.493	0.611	1.593
H16	360.2	-16.7	-76.2	1.967	1.554	-0.184
H17	335.5	-8.0	171.4	-0.973	-0.306	-1.068
H18	206.6	-198.6	262.5	1.753	-1.744	1.752
H19	108.8	-197.3	118.1	-0.836	-2.176	-1.221
H20	-13.7	-97.4	302.5	-0.546	-0.715	0.349
H21	110.4	15.6	316.5	2.422	3.177	3.526
H22	64.2	102.2	93.0	0.891	0.125	-1.097
H23	-176.6	-182.0	-119.5	-0.210	-4.511	1.799
H24	-238.8	-123.5	-348.1	0.022	1.230	2.448
H25	-228.8	118.5	-411.5	-0.600	-0.095	-1.866
H26	-140.9	287.1	-252.9	-0.016	-1.668	-0.035
H27	-72.8	217.4	-29.1	0.484	0.523	-0.050

Bond to hydrogen, length, relaxed length, force on H away from its neighbour:
C1–H15 114.0 108.3 -2.205
C1–H16 104.4 108.0 2.198
C2–H17 112.4 108.7 -1.400
C3–H18 103.8 109.2 2.908
C3–H19 105.1 109.0 2.391
C4–H20 107.4 109.2 0.922
C4–H21 101.2 109.0 5.325
C5–H22 106.8 109.4 1.197
C10–H23 101.1 108.1 4.836
C11–H24 114.0 108.1 -2.544
C12–H25 104.9 108.0 1.818
C13–H26 111.3 108.1 -1.624
C14–H27 107.3 108.0 0.449

C[S@](=O)/C=C\C=C/C1CC1

Energy above the relaxed shape: 1023 zJ

atom	x (pm)	y (pm)	z (pm)	Fx (nN)	Fy (nN)	Fz (nN)
C1	187.8	-169.8	325.6	11.449	5.087	-9.007
S2	109.4	-18.9	315.6	-4.421	0.645	0.051
O3	44.8	-17.1	449.9	-0.091	1.415	0.071
C4	-34.5	-79.3	203.5	0.970	-0.071	1.716
C5	-60.2	-40.1	76.1	12.134	6.643	10.167
C6	28.4	64.2	23.7	0.894	1.818	-6.074
C7	24.0	106.7	-107.8	-17.620	-18.279	10.901
C8	-85.4	58.0	-199.6	-4.810	-3.600	-5.107
C9	-165.7	155.2	-306.6	25.762	-1.506	6.508
C10	-39.6	31.9	-347.6	-13.783	-1.129	2.171
H11	281.3	-160.7	382.5	-0.924	0.141	0.251
H12	226.2	-196.5	215.6	-1.143	0.805	3.265
H13	132.5	-241.2	352.1	-7.354	-8.664	4.014
H14	-95.3	-145.6	269.1	0.625	0.495	-1.283
H15	-127.1	-85.2	29.5	-9.449	-5.238	-7.091
H16	113.2	118.2	66.4	-0.775	-1.451	2.110
H17	71.5	168.4	-146.1	13.559	16.477	-9.123
H18	-166.6	-28.5	-179.8	3.850	3.098	1.001
H19	-111.2	250.1	-291.7	-1.272	-0.445	-1.158
H20	-254.2	157.6	-325.0	-16.468	-1.011	-3.483
H21	49.5	68.6	-374.4	4.699	1.892	-2.390
H22	-108.0	-47.9	-408.8	4.174	2.876	2.492

Bond to hydrogen, length, relaxed length, force on H away from its neighbour:
C1–H11 109.8 108.7 -0.645
C1–H12 119.5 108.9 -3.552
C1–H13 94.1 108.8 12.024
C4–H14 111.3 108.4 -1.392
C5–H15 93.2 108.2 12.867
C6–H16 109.2 108.2 -0.494
C7–H17 86.8 108.7 23.164
C8–H18 120.3 108.0 -4.662
C9–H19 110.4 108.0 -1.166
C9–H20 90.4 107.8 16.799
C10–H21 100.0 107.9 5.521
C10–H22 121.6 107.9 -5.488

C=CC/C(CC(C)C)=N\O

Energy above the relaxed shape: 1878 zJ

atom	x (pm)	y (pm)	z (pm)	Fx (nN)	Fy (nN)	Fz (nN)
C1	136.6	-38.0	253.4	-4.269	3.152	5.479
C2	172.5	-68.6	129.2	3.981	-1.219	3.151
C3	192.2	49.5	38.1	5.285	-12.543	-7.779
C4	105.8	14.7	-75.7	3.609	-8.992	-13.013
C5	-13.5	70.7	-136.9	3.323	-0.232	22.027
C6	-137.6	49.9	-17.8	6.759	8.903	2.117
C7	-247.7	166.8	-47.0	-1.243	-16.644	15.632
C8	-158.6	-88.0	3.4	-23.487	6.658	-4.765
N9	149.9	-89.2	-181.2	-4.925	6.007	5.500
O10	260.2	-159.4	-149.3	2.525	-5.847	-2.830
H11	115.8	-114.4	332.5	0.824	1.063	-1.327
H12	93.4	81.8	300.6	2.432	-5.889	-3.216
H13	227.4	-179.9	117.7	-3.029	5.286	-0.708
H14	165.3	140.0	54.9	-1.642	9.346	4.464
H15	298.8	34.2	-16.0	-3.102	1.520	2.549
H16	-24.4	167.4	-128.4	1.159	9.002	0.775
H17	-53.9	56.5	-214.4	-7.065	-6.142	-18.044
H18	-78.1	91.6	74.9	-1.643	-0.781	-2.018
H19	-334.6	160.0	40.0	2.459	-1.026	-3.703
H20	-222.6	250.1	-21.0	6.428	15.016	2.896
H21	-280.6	149.1	-129.9	-6.535	-1.960	-14.858
H22	-103.7	-160.4	5.5	11.469	-11.574	0.646
H23	-227.0	-105.5	-113.8	2.787	-0.619	4.526
H24	-260.3	-115.3	71.6	4.564	1.433	-1.967
H25	264.8	-245.3	-220.7	-0.659	6.085	4.468

Bond to hydrogen, length, relaxed length, force on H away from its neighbour:
C1–H11 111.9 108.0 -1.817
C1–H12 135.8 108.1 -7.086
C2–H13 124.6 108.3 -5.989
C3–H14 95.9 109.1 10.063
C3–H15 120.5 109.1 -4.081
C5–H16 97.7 109.4 8.850
C5–H17 88.5 109.1 20.002
C6–H18 117.8 109.4 -2.695
C7–H19 123.2 109.0 -4.294
C7–H20 90.8 109.0 16.382
C7–H21 90.9 109.2 16.292
C8–H22 90.9 109.0 16.163
C8–H23 136.8 109.1 -5.191
C8–H24 125.5 109.0 -5.081
O10–H25 111.8 95.9 -7.556

O=C(CC1CC1)/N=C/S

Energy above the relaxed shape: 41 zJ

atom	x (pm)	y (pm)	z (pm)	Fx (nN)	Fy (nN)	Fz (nN)
O1	-28.5	104.9	-223.9	0.259	0.314	-0.237
C2	9.9	19.5	-147.6	-1.525	-0.142	0.031
C3	-89.1	-71.4	-73.9	9.319	-2.551	2.287
C4	-60.3	-59.0	77.2	-1.228	0.166	-0.974
C5	-122.9	58.2	147.3	0.002	-0.003	0.129
C6	-176.4	-80.9	169.4	-0.004	0.028	0.166
N7	148.1	-5.2	-122.3	-0.349	-0.258	0.206
C8	221.3	99.0	-120.7	-0.060	-0.070	-0.001
S9	393.3	94.9	-98.7	-0.028	0.015	-0.019
H10	-59.0	-175.6	-102.8	-0.973	1.174	0.135
H11	-183.5	-49.3	-98.7	-5.388	1.331	-1.422
H12	36.7	-90.6	113.1	-0.005	-0.065	-0.396
H13	-68.4	104.7	227.9	-0.012	0.019	0.026
H14	-182.2	125.5	87.2	0.012	0.034	0.007
H15	-157.3	-127.6	264.7	-0.028	0.006	0.036
H16	-271.6	-105.6	124.7	0.033	-0.009	0.021
H17	181.1	199.5	-133.3	-0.022	0.034	0.001
H18	400.5	-38.7	-92.2	0.000	-0.019	0.004

Bond to hydrogen, length, relaxed length, force on H away from its neighbour:
C3–H10 112.2 109.1 -1.386
C3–H11 100.1 108.9 5.729
C4–H12 108.1 108.1 -0.117
C5–H13 107.8 107.8 0.022
C5–H14 108.0 108.0 0.011
C6–H15 107.8 107.8 0.024
C6–H16 108.0 108.0 -0.036
C8–H17 109.0 109.0 0.039
S9–H18 134.0 134.0 0.019